Relaxed molecules: computed positions (Å); atoms in the order of the SMILES, hydrogens last

atom x y z
C1 0.043 -2.774 2.529
C2 -0.448 -1.546 2.358
C3 -0.916 -1.017 1.039
C4 0.070 -0.006 0.453
O5 0.131 1.052 1.392
O6 1.342 -0.580 0.285
C7 -0.377 0.481 -0.916
C8 0.536 1.528 -1.539
C9 0.056 1.931 -2.928
H10 0.393 -3.111 3.494
H11 0.089 -3.479 1.708
H12 -0.480 -0.860 3.195
H13 -1.025 -1.832 0.324
H14 -1.880 -0.519 1.149
H15 0.825 1.647 1.099
H16 1.549 -1.057 1.096
H17 -1.386 0.883 -0.814
H18 -0.434 -0.387 -1.577
H19 1.551 1.135 -1.594
H20 0.566 2.417 -0.904
H21 0.703 2.689 -3.367
H22 0.045 1.071 -3.597
H23 -0.955 2.336 -2.888

SMILES: C=CCC(O)(O)CCC


atom x y z
O1 -1.349 0.586 -0.050
C2 -0.613 -0.283 0.333
C3 -0.206 -0.462 1.787
C4 0.958 0.399 2.121
C5 1.071 1.645 2.646
C6 2.472 1.941 2.676
C7 3.095 0.852 2.166
O8 2.188 -0.102 1.819
S9 0.149 -1.473 -0.763
C10 -0.570 -0.909 -2.291
O11 -1.854 -1.526 -2.451
C12 -2.571 -1.041 -3.477
F13 -1.935 -1.180 -4.648
F14 -2.843 0.259 -3.345
F15 -3.708 -1.704 -3.538
H16 0.036 -1.506 1.983
H17 -1.061 -0.169 2.393
H18 0.258 2.272 2.964
H19 2.946 2.837 3.032
H20 4.125 0.602 1.995
H21 -0.679 0.172 -2.246
H22 0.090 -1.212 -3.100

SMILES: O=C(Cc1ccco1)SCOC(F)(F)F


atom x y z
N1 -2.470 -1.541 -1.632
C2 -1.588 -1.141 -2.575
O3 -1.322 -1.782 -3.573
C4 -0.929 0.209 -2.318
O5 -0.151 0.227 -1.111
C6 -0.796 0.551 0.017
O7 -1.990 0.747 0.075
C8 0.094 0.638 1.195
C9 1.414 0.414 1.164
B10 2.291 0.515 2.457
O11 3.634 0.280 2.464
O12 1.684 0.849 3.624
H13 -2.745 -0.917 -0.893
H14 -2.957 -2.406 -1.780
H15 -0.224 0.383 -3.122
H16 -1.678 0.998 -2.279
H17 -0.415 0.896 2.114
H18 1.854 0.158 0.206
H19 3.992 0.046 1.608
H20 2.300 0.877 4.358

SMILES: NC(=O)COC(=O)/C=C/B(O)O


atom x y z
N1 0.099 -2.158 2.971
N2 -0.115 -1.081 2.138
C3 0.298 -1.194 0.934
C4 0.058 -0.149 -0.061
C5 -0.663 1.010 0.249
C6 -0.880 1.983 -0.713
C7 -0.371 1.785 -1.988
F8 -0.585 2.727 -2.921
C9 0.346 0.656 -2.330
C10 0.556 -0.312 -1.354
H11 0.922 -2.700 2.729
H12 0.147 -1.836 3.924
H13 0.842 -2.083 0.604
H14 -1.049 1.133 1.250
H15 -1.435 2.883 -0.494
H16 0.722 0.542 -3.335
H17 1.111 -1.207 -1.601

SMILES: N/N=C/c1ccc(F)cc1